## Computed geometry (gas phase, Å, at the energy minimum)

### C=Cc1ccc2cccc(C(C)=O)c2c1, C14H12O

27
C14H12O
H 0.571 -1.156 -3.473
O 1.047 2.394 -1.228
C 0.042 0.081 0.309
H 0.831 4.284 1.095
H -0.272 -3.671 -0.731
C 0.171 3.983 0.282
H 0.250 -3.331 -4.455
H -0.856 4.072 0.632
H 0.451 0.417 -1.782
C 0.214 -0.327 -1.040
H -0.048 2.761 2.419
C -0.368 -2.274 0.860
C 0.127 1.443 0.752
H -0.548 1.005 4.062
H -0.213 -4.050 -2.824
C -0.390 0.736 3.027
C -0.264 -0.920 1.271
C 0.095 -1.646 -1.424
C 0.491 2.572 -0.161
C -0.193 -2.632 -0.445
C 0.095 -3.187 -3.396
C -0.104 1.737 2.081
H 0.338 4.643 -0.563
C -0.466 -0.570 2.625
H -0.685 -1.355 3.337
C 0.273 -1.984 -2.840
H -0.592 -3.024 1.608

Rotational constants (GHz): 0.970, 0.462, 0.316

### C=Cc1ccc2cccc(C=C)c2c1, C14H12

26
C14H12
H 2.019 2.712 -1.447
H -0.321 2.560 -2.138
C 0.473 0.036 0.026
C 0.645 1.189 -0.783
C 2.033 -1.824 2.803
C 1.445 -1.665 1.614
H -0.968 -1.427 0.708
C -1.681 1.069 -1.465
H 1.922 -2.742 3.360
H 3.640 -0.202 1.240
C 2.793 0.195 0.698
H -3.198 -1.597 0.131
C -0.461 1.680 -1.523
H -5.189 -1.018 -1.085
H 0.833 -2.470 1.225
C 1.903 1.833 -0.827
C -0.810 -0.565 0.074
C -3.170 -0.759 -0.556
H 3.919 1.834 -0.136
H -2.506 1.469 -2.036
C 1.582 -0.461 0.777
H 2.626 -1.037 3.249
C -1.875 -0.079 -0.652
C -4.283 -0.447 -1.228
H -4.325 0.371 -1.932
C 2.955 1.346 -0.096

Rotational constants (GHz): 1.200, 0.505, 0.358

### C=Cc1ccc2cccc(F)c2c1, C12H9F

22
C12H9F
H -2.480 -2.684 -2.148
H 2.637 2.259 2.652
C -2.187 -3.226 -1.260
H 0.215 -1.655 1.511
C -1.055 -0.428 -1.390
H -1.135 -3.300 0.538
C -0.500 0.820 -1.378
C 0.012 -0.969 0.700
H -2.568 -4.230 -1.151
C -0.805 -1.353 -0.339
C 0.933 2.523 -0.280
C 1.742 2.888 0.766
H -1.695 -0.715 -2.211
H 0.733 3.214 -1.087
F 1.676 -0.120 2.779
H -0.700 1.513 -2.185
C 0.345 1.237 -0.317
C -1.390 -2.697 -0.327
C 0.596 0.319 0.732
H 2.189 3.871 0.791
C 2.002 1.988 1.822
C 1.435 0.748 1.782

Rotational constants (GHz): 1.694, 0.559, 0.420

### C=Cc1ccc2cccc(N(C)C)c2c1, C14H15N

30
C14H15N
C 1.059 -2.890 -3.595
H -0.896 -3.428 -1.751
H -2.193 -3.022 0.281
N 0.888 1.923 0.659
C 1.146 -1.862 -2.744
H -2.193 0.300 3.674
C 0.519 -0.499 -0.806
H 1.312 0.183 -1.079
H -0.373 3.383 -0.224
H 2.221 3.404 1.216
C -0.728 1.113 2.318
H 1.238 3.206 -0.952
C 0.308 -1.631 -1.564
H -2.665 -1.686 2.284
C -0.708 -2.539 -1.165
H 0.328 -3.678 -3.479
H -0.570 1.987 2.931
H 0.647 3.562 2.004
C 0.407 2.662 -0.504
H -0.007 1.983 -1.244
C -1.667 0.147 2.742
C -1.930 -0.955 1.974
H 1.777 2.287 2.513
C -0.248 -0.217 0.351
C 1.400 2.841 1.657
C -0.041 0.964 1.133
C -1.437 -2.313 -0.032
H 1.727 -2.962 -4.439
H 1.902 -1.106 -2.923
C -1.222 -1.159 0.766

Rotational constants (GHz): 0.956, 0.460, 0.324

### C=Cc1ccc2cccc(O)c2c1, C12H10O

23
C12H10O
C 1.135 2.900 -0.780
H -2.770 -4.360 -0.239
C -2.042 -3.671 0.161
H -0.148 -2.494 1.754
H 1.216 3.803 -1.373
C 0.938 0.575 0.765
H 2.451 1.476 2.016
H -0.378 2.856 -2.679
H -2.414 -2.240 -1.308
H 1.421 -0.740 2.405
H -1.499 -3.988 1.040
C -0.071 -1.599 1.154
O -0.545 2.013 -2.251
C 0.129 0.724 -0.387
C -0.774 -0.302 -0.748
H -1.385 -0.171 -1.631
C 0.808 -0.619 1.522
C 1.840 1.601 1.132
C -0.885 -1.455 -0.002
C 0.253 1.916 -1.150
H 2.621 3.524 0.649
C -1.835 -2.487 -0.425
C 1.933 2.738 0.372

Rotational constants (GHz): 1.722, 0.562, 0.424

### C=Cc1ccc2cccc(S(C)(=O)=O)c2c1, C13H12O2S

28
C13H12O2S
C 0.151 0.389 -0.401
H 2.621 0.653 3.215
C -2.021 -3.985 0.333
C 1.242 1.281 -0.171
H -2.916 -3.797 -0.243
C 1.838 0.934 2.513
H 0.297 3.936 -2.048
C -0.834 2.142 -1.812
H -1.649 2.468 -2.444
S 2.585 0.873 0.912
C -2.021 0.012 -1.463
C -1.051 -3.075 0.471
H -1.933 -4.954 0.800
H 1.499 1.948 2.701
C -0.906 0.856 -1.228
O 3.543 1.936 0.843
C 1.288 2.526 -0.750
H -0.178 -3.333 1.060
H 1.014 0.227 2.557
H -2.950 -1.860 -1.113
C 0.244 2.959 -1.591
C -2.089 -1.237 -0.917
C -1.032 -1.728 -0.106
H 2.138 3.162 -0.550
H -2.822 0.379 -2.091
C 0.059 -0.920 0.136
O 3.002 -0.478 0.671
H 0.881 -1.313 0.716

Rotational constants (GHz): 0.739, 0.387, 0.270